Distorted molecules, computed positions (Å), displacements from the relaxed shape (Å), forces (eV/Å, ±0.009) and work on the way back, half of force times distance (eV). Atoms in the order of the SMILES, hydrogens last

**Cc1ccc(C(C)(C)C)[nH]1**

25
positions, displacements, forces, work
C -3.62 0.34 0.06 0.00 0.00 0.00 0.02 -0.03 -0.02 0.00
C -2.23 0.06 0.52 0.00 0.00 0.00 -0.08 0.01 0.01 0.00
C -1.76 -0.38 1.73 0.00 0.00 0.00 -0.05 -0.01 0.02 0.00
C -0.34 -0.49 1.63 0.00 0.00 0.00 0.13 0.01 -0.04 0.00
C 0.02 -0.12 0.35 0.00 0.00 0.00 1.64 0.11 -0.87 0.00
C 1.49 -0.02 -0.39 0.13 0.01 -0.07 -5.52 -0.34 2.71 0.46
C 2.45 -0.46 0.65 0.00 0.00 0.00 1.36 -0.13 -0.07 0.00
C 1.63 1.41 -0.77 0.00 0.00 0.00 1.02 0.60 -0.61 0.00
C 1.38 -0.95 -1.55 0.00 0.00 0.00 0.92 -0.29 -0.88 0.00
N -1.15 0.21 -0.30 0.00 0.00 0.00 0.16 -0.01 -0.01 0.00
H -3.90 -0.29 -0.79 0.00 0.00 0.00 0.00 0.01 0.01 0.00
H -4.32 0.15 0.86 0.00 0.00 0.00 0.00 0.00 0.00 0.00
H -3.74 1.38 -0.25 0.00 0.00 0.00 0.00 0.02 0.00 0.00
H -2.36 -0.60 2.59 0.00 0.00 0.00 0.01 0.01 -0.01 0.00
H 0.34 -0.81 2.40 0.00 0.00 0.00 -0.01 0.00 0.02 0.00
H 3.42 -0.40 0.16 0.00 0.00 0.00 0.42 -0.15 0.32 0.00
H 2.46 0.18 1.53 0.00 0.00 0.00 -0.10 0.07 -0.12 0.00
H 2.29 -1.49 0.98 0.00 0.00 0.00 -0.11 0.06 -0.14 0.00
H 2.60 1.48 -1.26 0.00 0.00 0.00 0.12 0.49 -0.17 0.00
H 0.88 1.76 -1.48 0.00 0.00 0.00 -0.01 -0.17 0.03 0.00
H 1.62 2.08 0.08 0.00 0.00 0.00 0.00 -0.17 0.04 0.00
H 0.63 -0.66 -2.29 0.00 0.00 0.00 0.02 0.11 0.11 0.00
H 1.18 -1.98 -1.26 0.00 0.00 0.00 0.03 0.11 0.13 0.00
H 2.36 -0.91 -2.03 0.00 0.00 0.00 0.04 -0.31 -0.44 0.00
H -1.20 0.53 -1.25 0.00 0.00 0.00 -0.01 0.01 -0.01 0.00

Sum of the work: 0.46 eV. Energy above the relaxed shape: 0.49 eV

**C#Cc1ccc(ON=O)cc1**

16
positions, displacements, forces, work
C -0.83 -3.86 0.08 -0.07 0.02 0.04 3.15 8.66 -0.45 0.03
C -0.38 -2.56 0.02 0.13 0.14 -0.05 -5.04 -17.69 0.22 1.57
C -0.18 -1.30 0.08 0.03 0.00 -0.03 1.91 5.10 -1.03 -0.04
C -0.43 -0.60 1.23 0.05 -0.05 -0.02 -0.84 4.36 2.95 0.16
C -0.22 0.84 1.30 -0.02 0.03 0.01 1.33 -4.06 -3.65 0.09
C 0.43 1.37 0.11 0.06 -0.04 -0.06 -3.32 4.71 9.29 0.47
O 0.66 2.74 0.28 -0.01 -0.02 0.02 0.86 0.22 -0.14 0.01
N 0.20 3.50 -0.90 0.01 0.03 0.04 -1.82 -4.32 -1.41 0.10
O 0.48 4.58 -0.93 0.00 -0.01 -0.06 1.40 3.72 0.85 0.04
C 0.64 0.70 -0.92 -0.03 0.02 0.05 2.45 -4.67 -8.10 0.29
C 0.39 -0.70 -1.02 0.02 -0.03 -0.02 0.34 1.31 -1.67 0.00
H -1.01 -4.93 -0.03 -0.02 -0.02 -0.04 0.21 0.70 0.07 0.01
H -0.88 -1.06 2.11 0.04 -0.03 0.00 0.27 -0.06 -0.61 -0.01
H -0.45 1.42 2.13 -0.04 0.02 -0.03 -0.31 0.94 1.32 0.00
H 1.11 1.15 -1.79 -0.02 -0.01 0.03 -0.18 0.02 0.29 -0.01
H 0.61 -1.28 -2.00 0.02 -0.03 -0.11 -0.40 1.05 2.07 0.13

Sum of the work: 2.86 eV. Energy above the relaxed shape: 2.92 eV

**C=C[C@H](CC)OC(=O)Cc1ccc(C#N)cc1**

32
positions, displacements, forces, work
C 3.53 2.79 -1.68 -0.04 0.02 -0.04 -0.69 -1.67 -0.59 -0.01
C 2.64 1.75 -1.81 -0.01 -0.07 -0.03 2.10 2.21 3.03 0.13
C 2.03 1.03 -0.57 0.00 -0.08 0.05 -1.11 4.78 -5.35 0.32
C 2.32 -0.31 -0.51 -0.01 0.07 0.09 3.55 -5.94 -4.18 0.41
C 1.67 -1.04 0.56 -0.02 0.06 -0.02 1.32 -3.54 1.90 0.14
O 0.61 1.26 -0.73 0.02 -0.01 0.01 -0.30 -0.65 0.52 0.00
C -0.01 1.68 0.42 0.06 -0.04 0.08 -9.10 -4.61 -14.67 0.77
O 0.42 2.08 1.31 -0.02 0.01 -0.06 7.23 5.57 14.16 0.47
C -1.59 1.65 0.09 -0.03 -0.01 -0.02 1.67 0.27 0.02 0.03
C -2.01 0.25 0.37 0.02 0.01 0.02 -1.10 -0.01 -2.08 0.03
C -2.36 -0.57 -0.75 -0.07 0.04 -0.03 1.28 0.86 3.67 0.08
C -2.62 -1.86 -0.53 0.03 0.07 -0.04 -1.89 -3.51 1.80 0.19
C -2.83 -2.38 0.79 -0.08 0.03 -0.03 2.06 2.01 1.24 0.07
C -3.08 -3.77 1.12 0.04 0.00 0.06 -1.11 -2.39 -0.76 0.05
N -3.37 -4.91 1.22 0.04 -0.03 -0.03 0.87 2.96 -0.03 0.03
C -2.47 -1.50 1.90 0.02 0.05 0.01 -1.52 -2.35 -2.15 0.08
C -2.11 -0.22 1.66 0.02 0.02 0.01 0.02 0.19 -1.16 0.00
H 4.04 3.25 -2.55 0.02 0.01 -0.05 -0.66 -0.32 0.46 0.02
H 3.90 3.12 -0.72 0.02 0.01 -0.06 -0.19 -0.03 0.09 0.00
H 2.35 1.48 -2.76 0.02 -0.01 0.00 -0.78 -0.90 -1.90 0.00
H 2.31 1.60 0.20 -0.03 0.02 -0.12 1.34 1.91 3.51 0.21
H 3.49 -0.48 -0.64 0.07 0.01 -0.08 -2.25 0.49 1.07 0.12
H 2.04 -0.80 -1.54 0.04 0.01 0.00 0.02 0.83 1.54 0.00
H 2.04 -2.18 0.58 0.06 -0.03 -0.01 -1.04 2.41 -0.14 0.07
H 0.59 -1.03 0.49 -0.01 0.03 -0.02 -0.44 -0.08 -0.06 0.00
H 1.98 -0.64 1.52 0.00 0.01 0.00 -0.22 0.04 0.28 0.00
H -1.71 1.95 -0.97 0.08 -0.01 -0.05 -0.06 -0.26 0.76 0.02
H -2.07 2.37 0.76 -0.03 0.02 -0.04 0.14 -0.13 -0.15 0.00
H -2.20 -0.23 -1.69 0.00 0.02 0.04 0.23 1.18 -2.75 0.04
H -2.86 -2.58 -1.28 -0.01 0.02 0.04 0.11 0.03 -0.82 0.02
H -2.64 -1.91 2.86 -0.07 0.02 -0.05 0.11 -0.16 1.24 0.04
H -1.93 0.48 2.41 -0.02 0.06 -0.07 0.39 0.79 1.52 0.03

Sum of the work: 3.36 eV. Energy above the relaxed shape: 3.27 eV